Distorted molecules, computed positions (bohr), displacements from the relaxed shape (bohr), forces (hartree/bohr, ±0.00018) and work on the way back, half of force times distance (hartree). Atoms in the order of the SMILES, hydrogens last

CC(C)C/C(=N/O)C(F)F

atom x y z dx dy dz Fx Fy Fz work
C1 4.532 0.785 2.154 0.299 -0.034 -0.119 -0.2687 -0.0761 0.1439 0.0474
C2 1.961 0.268 0.301 -0.145 -0.232 -0.062 0.0189 0.1889 0.0891 0.0260
C3 2.671 -1.399 -1.460 -0.035 0.208 0.042 0.0726 -0.1446 -0.1127 0.0187
C4 -0.544 -0.163 1.904 -0.170 -0.140 0.132 0.0906 0.0108 0.0210 0.0071
C5 -2.554 -0.062 0.143 0.069 0.119 0.071 -0.0834 -0.0673 -0.0024 0.0070
N6 -3.756 -2.214 0.088 0.009 0.087 0.212 -0.0094 0.0124 -0.0314 0.0028
O7 -5.710 -2.073 -1.855 0.079 0.115 -0.023 -0.0288 -0.0822 0.0022 0.0059
C8 -3.575 2.172 -1.408 -0.119 0.056 -0.012 0.0419 -0.0168 0.1516 0.0039
F9 -2.314 2.239 -3.311 -0.085 0.042 0.342 0.0722 0.0112 -0.1562 0.0295
F10 -2.716 4.261 -0.001 0.087 0.024 0.105 -0.0321 0.0034 -0.0016 0.0014
H11 4.378 -0.930 3.428 -0.083 -0.030 0.037 0.0307 0.0083 -0.0246 0.0019
H12 3.772 2.132 3.718 -0.079 -0.242 0.150 0.0169 -0.0077 -0.0309 0.0021
H13 5.883 1.447 1.348 -0.139 0.250 0.022 0.1697 0.0635 -0.0972 0.0049
H14 1.676 2.376 -0.738 -0.221 0.107 -0.055 0.0053 -0.0517 0.0274 0.0041
H15 4.689 -1.119 -2.702 0.215 0.101 -0.216 -0.0541 0.0029 0.0417 0.0102
H16 3.059 -3.384 -0.399 0.152 0.022 0.112 -0.0116 0.0354 -0.0307 0.0022
H17 1.264 -1.633 -2.998 0.038 0.190 -0.084 0.0056 -0.0087 0.0092 0.0011
H18 -0.059 -2.006 3.006 0.169 -0.188 0.228 -0.0288 0.0306 -0.0189 0.0075
H19 -0.758 1.528 3.093 -0.067 0.063 -0.071 0.0090 -0.0103 0.0071 0.0009
H20 -6.510 -4.017 -2.000 -0.057 -0.145 -0.252 0.0393 0.0842 0.0128 0.0088
H21 -5.460 1.950 -1.745 0.013 -0.214 0.007 -0.0558 0.0139 0.0005 0.0018

Sum of the work: 0.1952 hartree. Energy above the relaxed shape: 0.1949 hartree

CP(C)C[C@@H](Cl)S(C)(=O)=O

atom x y z dx dy dz Fx Fy Fz work
C1 -2.937 2.444 -4.731 0.000 0.000 0.000 -0.0009 0.0002 0.0009 0.0000
P2 -2.219 -0.538 -3.109 0.000 0.000 0.000 0.0042 0.0021 -0.0016 0.0000
C3 0.321 -1.652 -5.193 0.000 0.000 0.000 0.0450 0.0466 -0.0056 0.0000
C4 -0.377 0.841 -0.464 0.000 0.000 0.000 -0.0010 0.0002 0.0006 0.0000
C5 -0.002 -0.962 1.725 0.000 0.000 0.000 0.0000 -0.0003 0.0003 0.0000
Cl6 1.960 -3.571 0.935 0.000 0.000 0.000 -0.0001 0.0000 -0.0001 0.0000
S7 1.371 0.766 4.331 0.000 0.000 0.000 0.0013 -0.0005 -0.0003 0.0000
C8 1.774 -1.513 6.731 0.000 0.000 0.000 -0.0005 0.0003 -0.0003 0.0000
O9 -0.559 2.497 5.120 0.000 0.000 0.000 -0.0006 0.0005 0.0002 0.0000
O10 3.803 1.680 3.581 0.000 0.000 0.000 -0.0006 -0.0002 0.0002 0.0000
H11 -1.248 3.591 -5.013 0.000 0.000 0.000 0.0005 -0.0003 0.0002 0.0000
H12 -3.768 2.025 -6.565 0.000 0.000 0.000 -0.0002 -0.0002 -0.0004 0.0000
H13 -4.309 3.521 -3.638 0.000 0.000 0.000 -0.0001 -0.0001 -0.0001 0.0000
H14 1.149 -3.379 -4.451 0.000 0.000 0.000 0.0033 0.0021 -0.0001 0.0000
H15 -0.494 -2.068 -7.039 0.000 0.000 0.000 0.0025 0.0025 -0.0009 0.0000
H16 2.096 0.050 -5.466 0.296 0.283 -0.045 -0.0533 -0.0524 0.0074 0.0155
H17 -1.484 2.432 0.252 0.000 0.000 0.000 0.0000 -0.0001 0.0000 0.0000
H18 1.448 1.565 -1.096 0.000 0.000 0.000 0.0000 -0.0002 -0.0007 0.0000
H19 -1.790 -1.722 2.402 0.000 0.000 0.000 0.0001 0.0000 0.0001 0.0000
H20 -0.038 -2.390 7.136 0.000 0.000 0.000 0.0001 0.0000 -0.0001 0.0000
H21 3.175 -2.888 6.145 0.000 0.000 0.000 0.0002 -0.0002 0.0000 0.0000
H22 2.428 -0.447 8.362 0.000 0.000 0.000 0.0001 0.0000 0.0002 0.0000

Sum of the work: 0.0155 hartree. Energy above the relaxed shape: 0.0190 hartree